## Conformers, computed (isolated molecules, atoms numbered as in the SMILES, hydrogens last, ±0.1 kcal/mol)

### c1ncc2ccc(CCC[C@H]3CCC[C@H]4CC[C@@H]4C3)cc2n1

conformer: shape | relative energy (kcal/mol)
- 1: C6-C7-C8-C9 -76°; C7-C8-C9-C10 -178°; C8-C9-C10-C11 -60°; C9-C10-C11-C12 -180° | 0.00
- 2: C6-C7-C8-C9 -79°; C7-C8-C9-C10 180°; C8-C9-C10-C11 -61°; C9-C10-C11-C12 -180° | 0.02
- 3: C6-C7-C8-C9 -81°; C7-C8-C9-C10 178°; C8-C9-C10-C11 -176°; C9-C10-C11-C12 176° | 0.04
- 4: C6-C7-C8-C9 113°; C7-C8-C9-C10 -72°; C8-C9-C10-C11 75°; C9-C10-C11-C12 69° | 0.05
- 5: C6-C7-C8-C9 -71°; C7-C8-C9-C10 -62°; C8-C9-C10-C11 178°; C9-C10-C11-C12 53° | 1.22

### c1ncc2ccc(CCC[C@H]3CCC[C@@H]4CC[C@H]4C3)cc2n1

- 1: C6-C7-C8-C9 71°; C7-C8-C9-C10 65°; C8-C9-C10-C11 -174°; C9-C10-C11-C12 173° | 0.00
- 2: C6-C7-C8-C9 -81°; C7-C8-C9-C10 180°; C8-C9-C10-C11 -173°; C9-C10-C11-C12 175° | 0.12
- 3: C6-C7-C8-C9 -76°; C7-C8-C9-C10 -176°; C8-C9-C10-C11 -60°; C9-C10-C11-C12 178° | 0.15
- 4: C6-C7-C8-C9 109°; C7-C8-C9-C10 -59°; C8-C9-C10-C11 -58°; C9-C10-C11-C12 178° | 0.21
- 5: C6-C7-C8-C9 83°; C7-C8-C9-C10 177°; C8-C9-C10-C11 60°; C9-C10-C11-C12 62° | 0.64